## Bonds broken and formed, calculated (isolated molecules, 298.15 K, bond dissociation enthalpies in kJ/mol, from a machine-learned potential, ±2 kJ/mol)

O=C(O)COC(=O)CC(=O)O + ClCl → O=C(O)Cl + O=C(O)COC(=O)CCl; broken C-C in O=C(O)COC(=O)CC(=O)O 362.3, Cl-Cl in ClCl 242.0; formed C-Cl in O=C(O)Cl 352.0, C-Cl in O=C(O)COC(=O)CCl 319.0; ΔH 604.3 - 671.0 = -66.7 kJ/mol